Calculated reaction enthalpies from bond strengths (isolated molecules, 298.15 K, bond dissociation enthalpies in kJ/mol, machine-learned potential, ±2 kJ/mol):

C#CCCC + N → C#CCCN + C; broken C-C in C#CCCC 379, N-H in N 449; formed C-N in C#CCCN 365, C-H in C 438; ΔH 828 - 803 = 25 kJ/mol

FC(F)C1CCCCC1 + Cl → FC(F)C1(Cl)CCCCC1 + [H][H]; broken C-H in FC(F)C1CCCCC1 412, Cl-H in Cl 431; formed C-Cl in FC(F)C1(Cl)CCCCC1 352, H-H in [H][H] 435; ΔH 843 - 787 = 56 kJ/mol

O=P(O)(O)OCB(O)O + N → NB(O)O + COP(=O)(O)O; broken B-C in O=P(O)(O)OCB(O)O 431, N-H in N 449; formed B-N in NB(O)O 539, C-H in COP(=O)(O)O 419; ΔH 880 - 958 = -78 kJ/mol